# Calculated bond strengths (isolated molecules, 298.15 K, from a machine-learned potential, ±0.4 kcal/mol)

## CC(C)(N)CCN

bond,radicals formed,bond dissociation enthalpy (kcal/mol)
C-H,[CH2]C(C)(N)CCN + [H] (hydrogen atom),101.8
N-H,CC(C)([NH])CCN + [H] (hydrogen atom),100.8
N-H,CC(C)(N)CC[NH] + [H] (hydrogen atom),100.1
C-H,CC(C)(N)[CH]CN + [H] (hydrogen atom),100.1
C-H,CC(C)(N)C[CH]N + [H] (hydrogen atom),90.7
C-N,C[C](C)CCN + [NH2] (amino radical),86.1
C-N,[CH2]CC(C)(C)N + [NH2] (amino radical),85.5
C-C,[CH2]C(C)(C)N + [CH2]N,82.0
C-C,C[C](C)N + [CH2]CN,82.0
C-C,[CH3] (methyl radical) + C[C](N)CCN,80.7

## Clc1cnc(Br)nc1

bond,radicals formed,bond dissociation enthalpy (kcal/mol)
C-H,Clc1[c]nc(Br)nc1 + [H] (hydrogen atom),108.8
C-Cl,[Cl] (chlorine atom) + Brc1nc[c]cn1,96.8
C-Br,Clc1cn[c]nc1 + [Br] (bromine atom),77.9